**Bond dissociation enthalpies of CC(CCCO)C(N)=O, computed (gas phase, 298.15 K, machine-learned potential, ±0.02 eV)**

bond: radicals formed | bond dissociation enthalpy (eV)
C-C: [CH3] (methyl radical) + NC(=O)[CH]CCCO | 3.550
C-C: C[CH]C(N)=O + [CH2]CCO | 3.703
C-C: C[CH]CCCO + N[C]=O | 3.847
C-C: [CH2]CC(C)C(N)=O + [CH2]O | 3.873
C-H: C[C](CCCO)C(N)=O + [H] (hydrogen atom) | 3.896
C-C: [CH2]C(C)C(N)=O + [CH2]CO | 4.031
C-H: CC(CC[CH]O)C(N)=O + [H] (hydrogen atom) | 4.099
C-O: [CH2]CCC(C)C(N)=O + [OH] (hydroxyl radical) | 4.211
C-H: CC([CH]CCO)C(N)=O + [H] (hydrogen atom) | 4.276
C-H: CC(C[CH]CO)C(N)=O + [H] (hydrogen atom) | 4.285
C-N: CC([C]=O)CCCO + [NH2] (amino radical) | 4.371
C-H: [CH2]C(CCCO)C(N)=O + [H] (hydrogen atom) | 4.463
O-H: CC(CCC[O])C(N)=O + [H] (hydrogen atom) | 4.576
N-H: CC(CCCO)C([NH])=O + [H] (hydrogen atom) | 4.920